## Computed reaction enthalpies from bond strengths (isolated molecules, 298.15 K, bond dissociation enthalpies in kcal/mol, ±0.6 kcal/mol)

N#CC1CCCC(C(F)(F)F)N1 + Cl -> N#CC1CC(Cl)CC(C(F)(F)F)N1 + [H][H]: ΔH 15.3 kcal/mol
  broken: C-H in N#CC1CCCC(C(F)(F)F)N1 100.0, Cl-H in Cl 103.0
  formed: C-Cl in N#CC1CC(Cl)CC(C(F)(F)F)N1 83.6, H-H in [H][H] 104.1